Calculated bond dissociation enthalpies (gas phase, 298.15 K, from a machine-learned potential, ±2 kJ/mol)

N#Cc1ccc(N)nn1:

bond: radicals formed; bond dissociation enthalpy (kJ/mol)
- C-C: [C]#N + Nc1cc[c]nn1; 535.5
- C-N: N#Cc1cc[c]nn1 + [NH2] (amino radical); 456.2
- C-H: N#Cc1[c]cc(N)nn1 + [H] (hydrogen atom); 472.0
- C-H: N#Cc1c[c]c(N)nn1 + [H] (hydrogen atom); 466.1
- N-H: N#Cc1ccc([NH])nn1 + [H] (hydrogen atom); 410.3

NCc1ccc(F)nn1:

- C-N: [NH2] (amino radical) + [CH2]c1ccc(F)nn1; 319.0
- C-C: [CH2]N + Fc1cc[c]nn1; 399.2
- C-F: NCc1cc[c]nn1 + [F] (fluorine atom); 525.1
- N-H: [NH]Cc1ccc(F)nn1 + [H] (hydrogen atom); 417.8
- C-H: N[CH]c1ccc(F)nn1 + [H] (hydrogen atom); 322.8
- C-H: NCc1[c]cc(F)nn1 + [H] (hydrogen atom); 469.3
- C-H: NCc1c[c]c(F)nn1 + [H] (hydrogen atom); 472.5

NCc1ccc(N)nn1:

- C-N: [NH2] (amino radical) + [CH2]c1ccc(N)nn1; 313.0
- C-C: [CH2]N + Nc1cc[c]nn1; 394.7
- C-N: NCc1cc[c]nn1 + [NH2] (amino radical); 442.3
- N-H: [NH]Cc1ccc(N)nn1 + [H] (hydrogen atom); 417.3
- C-H: N[CH]c1ccc(N)nn1 + [H] (hydrogen atom); 324.7
- C-H: NCc1[c]cc(N)nn1 + [H] (hydrogen atom); 465.3
- C-H: NCc1c[c]c(N)nn1 + [H] (hydrogen atom); 462.3
- N-H: [NH]c1ccc(CN)nn1 + [H] (hydrogen atom); 398.9

Nc1ccc(Br)nn1:

- C-N: [NH2] (amino radical) + Brc1cc[c]nn1; 447.1
- C-Br: Nc1cc[c]nn1 + [Br] (bromine atom); 326.9
- N-H: [NH]c1ccc(Br)nn1 + [H] (hydrogen atom); 402.7
- C-H: Nc1[c]cc(Br)nn1 + [H] (hydrogen atom); 464.2
- C-H: Nc1c[c]c(Br)nn1 + [H] (hydrogen atom); 471.1

Nc1ccc(C=O)nn1:

- C-N: [NH2] (amino radical) + O=Cc1cc[c]nn1; 454.2
- C-C: Nc1cc[c]nn1 + [CH]=O (formyl radical); 406.6
- N-H: [NH]c1ccc(C=O)nn1 + [H] (hydrogen atom); 409.8
- C-H: Nc1[c]cc(C=O)nn1 + [H] (hydrogen atom); 465.0
- C-H: Nc1c[c]c(C=O)nn1 + [H] (hydrogen atom); 475.7
- C-H: Nc1ccc([C]=O)nn1 + [H] (hydrogen atom); 391.9

Nc1ccc(CO)nn1:

- C-N: [NH2] (amino radical) + OCc1cc[c]nn1; 445.8
- C-C: Nc1cc[c]nn1 + [CH2]O; 416.1
- C-O: [CH2]c1ccc(N)nn1 + [OH] (hydroxyl radical); 352.2
- N-H: [NH]c1ccc(CO)nn1 + [H] (hydrogen atom); 402.6
- C-H: Nc1[c]cc(CO)nn1 + [H] (hydrogen atom); 465.5
- C-H: Nc1c[c]c(CO)nn1 + [H] (hydrogen atom); 466.5
- C-H: Nc1ccc([CH]O)nn1 + [H] (hydrogen atom); 335.6
- O-H: Nc1ccc(C[O])nn1 + [H] (hydrogen atom); 444.8